**Enthalpies of isomers of C6H5NO2, computed (isolated molecules, 298.15 K, machine-learned potential, ±0.018 eV)**

isomer           enthalpy above the lowest of these (eV)
O=Cc1ncccc1O     0.000
COC(=O)C=C=CC#N  1.785
C=Cc1cc(C=O)no1  2.138